# Calculated deprotonation enthalpies (gas phase, 298.15 K, from a machine-learned potential, ±0.5 kcal/mol)

## Oc1ccnc(F)c1

ion formed	atom	deprotonation enthalpy (kcal/mol)
[O-]c1ccnc(F)c1	O	333.5

## Sc1ccnc(Br)c1

ion formed	atom	deprotonation enthalpy (kcal/mol)
[S-]c1ccnc(Br)c1	S	325.1

## Sc1ccncc1

ion formed	atom	deprotonation enthalpy (kcal/mol)
[S-]c1ccncc1	S	331.8

## Nc1cc(F)nc(S)c1

ion formed	atom	deprotonation enthalpy (kcal/mol)
Nc1cc(F)nc([S-])c1	S	337.1
[NH-]c1cc(F)nc(S)c1	N	348.3